Calculated electron affinities of radicals (gas phase, 298.15 K, ±0.02 eV):

radical: anion; electron affinity (eV)
- COc1ccsc1C[NH]: COc1ccsc1C[NH-]; 1.184
- [C]#CCN=C=S: [C-]#CCN=C=S; 3.552
- [NH]CCOC(=O)C(O)F: [NH-]CCOC(=O)C(O)F; 1.363
- NCCOC(=O)[C](O)F: NCCOC(=O)[C-](O)F; 1.347
- NCCOC(=O)C([O])F: NCCOC(=O)C([O-])F; 3.386
- [NH]CCc1cccc(-c2ccc(N)cc2)c1: [NH-]CCc1cccc(-c2ccc(N)cc2)c1; 0.964
- [NH]c1ccc(-c2cccc(CCN)c2)cc1: [NH-]c1ccc(-c2cccc(CCN)c2)cc1; 1.930
- [CH2]C(=O)OCNc1cccc(-c2ccccc2)c1: [CH2-]C(=O)OCNc1cccc(-c2ccccc2)c1; 2.118
- CC(=O)OC[N]c1cccc(-c2ccccc2)c1: CC(=O)OC[N-]c1cccc(-c2ccccc2)c1; 2.230
- [NH]Cc1cc(C(N)=O)[nH]n1: [NH-]Cc1cc(C(N)=O)[nH]n1; 1.127
- [NH]C(=O)c1cc(CN)n[nH]1: [NH-]C(=O)c1cc(CN)n[nH]1; 3.433
- NCC1=N[N]C(C(N)=O)=C1: NCc1cc(C(N)=O)[n-]n1; 3.495
- [C]#CC(N)C(=O)NCCOC: [C-]#CC(N)C(=O)NCCOC; 3.609
- C#C[C](N)C(=O)NCCOC: C#C[C-](N)C(=O)NCCOC; 1.344
- C#CC([NH])C(=O)NCCOC: C#CC([NH-])C(=O)NCCOC; 1.882
- C#CC(N)C(=O)[N]CCOC: C#CC(N)C(=O)[N-]CCOC; 3.030